**Computed reaction thermochemistry (gas phase, 298.15 K, machine-learned potential, ±2 kJ/mol)**

reaction: reaction enthalpy (kJ/mol)
CC#CN1CCCO1 + C ⇌ C#CN1CCCO1 + CC: 27
CC(=O)CN1CCCO1 + ClCl ⇌ O=C(CCl)CN1CCCO1 + Cl: -102
CC(=O)ON1CCCO1 + ClCl ⇌ CC(=O)ON1CC(Cl)CO1 + Cl: -116
CCN1CCCO1 + C ⇌ CC + CN1CCCO1: 19
CN1CCCO1 + ClCl ⇌ ClCN1CCCO1 + Cl: -128
COCN1CCCO1 + ClCl ⇌ COCN1CCC(Cl)O1 + Cl: -140
CON1CCCO1 + ClCl ⇌ ClCON1CCCO1 + Cl: -130